Heats of reaction (calculated, gas phase, 298.15 K, ±4 kJ/mol)

reaction: type | heat of reaction (kJ/mol)
CSc1ccc2cccc(SC)c2c1 + nitric acid, O[N+](=O)[O-] = CSc1ccc2c([N+](=O)[O-])ccc(SC)c2c1 + water, O: nitration of the aromatic ring with nitric acid | -111
CSc1ccc2cccc(SC)c2c1 + chlorine, ClCl = CSc1ccc2cc(Cl)cc(SC)c2c1 + hydrogen chloride, Cl: chlorination of the aromatic ring | -115
CSc1ccc2ccccc2c1 + chlorine, ClCl = ClCSc1ccc2ccccc2c1 + hydrogen chloride, Cl: chlorination of a saturated carbon | -114
CSc1ccc2ccccc2c1 + chlorine, ClCl = CSc1cc(Cl)c2ccccc2c1 + hydrogen chloride, Cl: chlorination of the aromatic ring | -127
CSc1cccc2ccc(-c3ccccc3)cc12 + nitric acid, O[N+](=O)[O-] = CSc1ccc([N+](=O)[O-])c2ccc(-c3ccccc3)cc12 + water, O: nitration of the aromatic ring with nitric acid | -116
CSc1cccc2ccc(-c3ccccc3)cc12 + chlorine, ClCl = CSc1cccc2ccc(-c3ccccc3)c(Cl)c12 + hydrogen chloride, Cl: chlorination of the aromatic ring | -81